**Computed bond dissociation enthalpies (isolated molecules, 298.15 K, from a machine-learned potential, ±0.02 eV)**

O=CCC=CC(F)F

| bond | radicals formed | bond dissociation enthalpy (eV) |
| --- | --- | --- |
| C-C | [CH]=O + [CH2]C=CC(F)F | 2.974 |
| C-H | O=C[CH]C=CC(F)F + [H] | 3.519 |
| C-H | O=[C]CC=CC(F)F + [H] | 3.883 |
| C-H | O=CCC=C[C](F)F + [H] | 3.959 |
| C-C | [CH2]C=O + [CH]=CC(F)F | 4.094 |
| C-C | [CH]=CCC=O + F[CH]F | 4.565 |
| C-F | O=CCC=C[CH]F + [F] | 4.581 |
| C-H | O=CC[C]=CC(F)F + [H] | 4.763 |
| C-H | O=CCC=[C]C(F)F + [H] | 4.880 |

O=CCC=CCCO

| bond | radicals formed | bond dissociation enthalpy (eV) |
| --- | --- | --- |
| C-C | [CH]=O + [CH2]C=CCCO | 3.032 |
| C-C | [CH2]C=CCC=O + [CH2]O | 3.220 |
| C-H | O=C[CH]C=CCCO + [H] | 3.529 |
| C-H | O=CCC=C[CH]CO + [H] | 3.803 |
| C-H | O=[C]CC=CCCO + [H] | 3.896 |
| C-H | O=CCC=CC[CH]O + [H] | 4.102 |
| C-C | [CH2]C=O + [CH]=CCCO | 4.119 |
| C-O | [CH2]CC=CCC=O + [OH] | 4.208 |
| C-C | [CH]=CCC=O + [CH2]CO | 4.488 |
| O-H | [O]CCC=CCC=O + [H] | 4.640 |
| C-H | O=CCC=[C]CCO + [H] | 4.692 |
| C-H | O=CC[C]=CCCO + [H] | 4.724 |